A relaxed molecule: calculated positions (Å); atoms in the order of the SMILES, hydrogens last

C1: at (0.764, -1.703, -2.109)
C2: at (0.857, -0.857, -0.877)
O3: at (1.842, -0.300, -0.474)
O4: at (-0.342, -0.793, -0.247)
C5: at (-0.328, -0.019, 0.931)
C6: at (-1.633, 0.570, 1.324)
C7: at (-0.526, 1.454, 0.788)
S8: at (0.283, 2.557, 1.920)
H9: at (0.375, -2.686, -1.853)
H10: at (1.746, -1.791, -2.560)
H11: at (0.070, -1.246, -2.812)
H12: at (0.359, -0.369, 1.685)
H13: at (-1.860, 0.624, 2.378)
H14: at (-2.470, 0.394, 0.666)
H15: at (-0.661, 1.814, -0.222)
H16: at (1.525, 2.353, 1.464)

Bonds of each atom but hydrogen, with their lengths:
C1: C2 1.497, H9 1.088, H10 1.084, H11 1.088
C2: C1 1.497, O3 1.201, O4 1.356
O3: C2 1.201
O4: C2 1.356, C5 1.410
C5: O4 1.410, C6 1.485, C7 1.493, H12 1.078
C6: C5 1.485, C7 1.515, H13 1.080, H14 1.079
C7: C5 1.493, C6 1.515, S8 1.776, H15 1.081
S8: C7 1.776, H16 1.339

Double bond: C2=O3

SMILES: CC(=O)O[C@@H]1C[C@H]1S